Computed reaction thermochemistry (gas phase, 298.15 K, ±3 kJ/mol)

reaction	heat of reaction (kJ/mol)	ΔG (kJ/mol)
NNC#CC1CCCN1 + chlorine, ClCl -> NNC#CC1CCC(Cl)N1 + hydrogen chloride, Cl	-154.1	-150.5
NNC#CC1CCCN1 + hydrogen, [H][H] -> NNC=CC1CCCN1	-204.3	-162.2
NNC#CC1CCCN1 + methane, C -> C#CNN + CC1CCCN1	17.0	12.8
NNC#CC1CCCN1 + chlorine, ClCl -> NNC#CC1CC(Cl)CN1 + hydrogen chloride, Cl	-126.9	-122.5
N=CCc1ccccc1 + chlorine, ClCl -> N=CCc1ccc(Cl)cc1 + hydrogen chloride, Cl	-122.6	-121.7
N=CCc1ccccc1 + methane, C -> C=N + ethylbenzene, CCc1ccccc1	34.9	27.1
N=CCc1ccccc1 + hydrogen, [H][H] -> NCCc1ccccc1	-96.6	-60.1
N=CCc1ccccc1 + chlorine, ClCl -> N=CCc1ccccc1Cl + hydrogen chloride, Cl	-124.3	-122.3
N=CCc1ccccc1 + chlorine, ClCl -> N=CC(Cl)c1ccccc1 + hydrogen chloride, Cl	-117.3	-114.3
N=CCc1ccccc1 + nitric acid, O[N+](=O)[O-] -> N=CCc1ccccc1[N+](=O)[O-] + water, O	-119.7	-111.9
N=CCc1ccccc1 + nitric acid, O[N+](=O)[O-] -> N=CCc1cccc([N+](=O)[O-])c1 + water, O	-126.1	-121.3
N=CCc1ccccc1 + methane, C -> CC=N + toluene, Cc1ccccc1	11.8	0.5
C=COCC(=C)CC#N + hydrogen, [H][H] -> C=C(CC#N)COCC	-114.7	-80.4
C=COCC(=C)CC#N + hydrogen bromide, Br -> C=COCC(CBr)CC#N	-69.7	-24.4
C=COCC(=C)CC#N + methane, C -> C=CCC#N + C=COCC	19.0	10.7
C=COCC(=C)CC#N + 1,3-butadiene, C=CC=C -> C=COCC1(CC#N)CC=CCC1	-174.7	-109.9
C=COCC(=C)CC#N + water, O -> C=COCC(CO)CC#N	-37.3	11.3
C=COCC(=C)CC#N + hydrogen bromide, Br -> C=C(CC#N)COC(C)Br	-80.3	-34.3
C=COCC(=C)CC#N + hydrogen, [H][H] -> C=COCC(C)CC#N	-131.6	-94.3
C=COCC(=C)CC#N + bromine, BrBr -> C=C(CC#N)COC(Br)CBr	-111.5	-63.8
N#CCC1CNC1=O + methane, C -> hydrogen cyanide, C#N + CCC1CNC1=O	36.1	35.1
N#CCC1CNC1=O + methane, C -> acetonitrile, CC#N + CC1CNC1=O	3.1	-1.6
N#CCC1CNC1=O + chlorine, ClCl -> N#CCC1C(=O)NC1Cl + hydrogen chloride, Cl	-126.9	-124.0
N#CCC1CNC1=O + chlorine, ClCl -> N#CCC1(Cl)CNC1=O + hydrogen chloride, Cl	-114.0	-110.0
N#CCC1CNC1=O + water, O -> NC(=O)CC1CNC1=O	-86.6	-35.9
CCc1ccc(O)nn1 + chlorine, ClCl -> CCc1cc(Cl)c(O)nn1 + hydrogen chloride, Cl	-112.6	-110.4
CCc1ccc(O)nn1 + chlorine, ClCl -> CCc1nnc(O)cc1Cl + hydrogen chloride, Cl	-119.9	-116.6
CCc1ccc(O)nn1 + nitric acid, O[N+](=O)[O-] -> CCc1nnc(O)cc1[N+](=O)[O-] + water, O	-99.9	-92.7
CCc1ccc(O)nn1 + nitric acid, O[N+](=O)[O-] -> CCc1cc([N+](=O)[O-])c(O)nn1 + water, O	-98.6	-91.5
CCc1ccc(O)nn1 + methane, C -> ethane, CC + Cc1ccc(O)nn1	10.5	5.9
CCc1ccc(O)nn1 + chlorine, ClCl -> Oc1ccc(CCCl)nn1 + hydrogen chloride, Cl	-121.5	-118.3
CCc1ccc(O)nn1 + chlorine, ClCl -> CC(Cl)c1ccc(O)nn1 + hydrogen chloride, Cl	-125.5	-121.9
N#CCCC1CC1 + chlorine, ClCl -> N#CC(Cl)CC1CC1 + hydrogen chloride, Cl	-101.0	-98.8
N#CCCC1CC1 + hydrogen, [H][H] -> CCCCCC#N	-150.7	-119.1
N#CCCC1CC1 + chlorine, ClCl -> N#CCCC1(Cl)CC1 + hydrogen chloride, Cl	-126.0	-121.8
N#CCCC1CC1 + methane, C -> hydrogen cyanide, C#N + CCCC1CC1	44.4	42.5
N#CCCC1CC1 + hydrogen, [H][H] -> CC(C)CCC#N	-156.7	-122.9
N#CCCC1CC1 + methane, C -> acetonitrile, CC#N + ethylcyclopropane, CCC1CC1	10.8	6.1
N#CCCC1CC1 + water, O -> NC(=O)CCC1CC1	-69.8	-23.6